## Enthalpies of homolysis (computed, isolated molecules, 298.15 K, from a machine-learned potential, ±0.5 kcal/mol)

### FCC1=CCC1

bond  radicals formed                     enthalpy of homolysis (kcal/mol)
C-F   [F] (fluorine atom) + [CH2]C1=CCC1  96.1
C-C   [CH2]F + [C]1=CCC1                  104.2
C-H   F[CH]C1=CCC1 + [H] (hydrogen atom)  84.8
C-H   FCC1=[C]CC1 + [H] (hydrogen atom)   111.7
C-H   FCC1=C[CH]C1 + [H] (hydrogen atom)  90.9
C-H   FCC1=CC[CH]1 + [H] (hydrogen atom)  92.2

### CCc1ncc(S(N)(=O)=O)o1

bond  radicals formed                                    enthalpy of homolysis (kcal/mol)
C-C   [CH3] (methyl radical) + [CH2]c1ncc(S(N)(=O)=O)o1  78.8
C-C   [CH2]C (ethyl radical) + NS(=O)(=O)c1cn[c]o1       113.9
C-S   CCc1nc[c]o1 + N[S](=O)=O                           89.0
N-S   CCc1ncc([S](=O)=O)o1 + [NH2] (amino radical)       78.8
C-H   [CH2]Cc1ncc(S(N)(=O)=O)o1 + [H] (hydrogen atom)    102.3
C-H   C[CH]c1ncc(S(N)(=O)=O)o1 + [H] (hydrogen atom)     87.1
C-H   CCc1n[c]c(S(N)(=O)=O)o1 + [H] (hydrogen atom)      120.5
N-H   CCc1ncc(S([NH])(=O)=O)o1 + [H] (hydrogen atom)     107.2

### CCc1ncn[nH]1

bond  radicals formed                           enthalpy of homolysis (kcal/mol)
C-C   [CH3] (methyl radical) + [CH2]c1ncn[nH]1  80.1
C-C   [CH2]C (ethyl radical) + [c]1ncn[nH]1     110.9
C-H   [CH2]Cc1ncn[nH]1 + [H] (hydrogen atom)    101.7
C-H   C[CH]c1ncn[nH]1 + [H] (hydrogen atom)     88.8
C-H   CCc1n[c]n[nH]1 + [H] (hydrogen atom)      118.4
N-H   CCC1=NC=N[N]1 + [H] (hydrogen atom)       105.6

### CSC1CCCC(SC)O1

bond  radicals formed                           enthalpy of homolysis (kcal/mol)
C-S   [CH3] (methyl radical) + CSC1CCCC([S])O1  75.1
C-S   C[S] + CSC1CCC[CH]O1                      71.2
C-H   [CH2]SC1CCCC(SC)O1 + [H] (hydrogen atom)  94.3
C-H   CS[C]1CCCC(SC)O1 + [H] (hydrogen atom)    91.9
C-H   CSC1[CH]CCC(SC)O1 + [H] (hydrogen atom)   99.0
C-H   CSC1C[CH]CC(SC)O1 + [H] (hydrogen atom)   98.5